**Calculated bonds broken and formed (isolated molecules, 298.15 K, bond dissociation enthalpies in kcal/mol, machine-learned potential, ±0.5 kcal/mol)**

C#CC1CC(=O)N(C)C1 + methane, C → CC1CC(=O)N(C)C1 + acetylene, C#C: ΔH 5.7 kcal/mol
  broken: C-C in C#CC1CC(=O)N(C)C1 122.2, C-H in methane, C 104.7
  formed: C-C in CC1CC(=O)N(C)C1 88.0, C-H in acetylene, C#C 133.2

Cc1cccc(F)c1 + hydrogen chloride, Cl → chloromethane, CCl + fluorobenzene, Fc1ccccc1: ΔH 10.1 kcal/mol
  broken: C-C in Cc1cccc(F)c1 103.6, Cl-H in hydrogen chloride, Cl 103.0
  formed: C-Cl in chloromethane, CCl 83.6, C-H in fluorobenzene, Fc1ccccc1 112.9

CC(=O)CC#[N+][O-] + chloromethane, CCl → 2-butanone, CCC(C)=O + [O-][N+]#CCl: ΔH 12.7 kcal/mol
  broken: C-C in CC(=O)CC#[N+][O-] 88.4, C-Cl in chloromethane, CCl 83.6
  formed: C-C in 2-butanone, CCC(C)=O 84.6, C-Cl in [O-][N+]#CCl 74.7